**Computed geometry (isolated molecules, Å, at the energy minimum)**

59
C21H37N
C 0.5743 0.4052 -0.7270
H 5.6198 2.9890 3.0977
H -5.0297 -1.6098 -1.4661
H 3.0744 0.1889 2.3562
N 0.1776 -1.7743 -2.3557
C -0.9104 -3.9062 -3.0648
H -1.1400 -4.5126 -3.9437
H 1.9675 0.1817 3.7079
H 1.3264 -0.3703 -0.8758
H 4.9878 1.5047 2.3968
H 0.6359 1.0500 -1.6088
C 4.7181 2.5147 2.7126
H -3.6189 -0.8800 -2.1654
C 2.3276 1.8647 0.3420
C -1.8893 -2.5054 -1.2063
C 0.9726 1.1882 0.5229
H 0.8775 -2.9963 -3.8834
C -4.0764 -1.1454 -1.2114
C 0.9989 0.2889 1.7782
C 2.6181 2.8108 1.5050
H -2.9194 -1.7312 0.5159
H 3.1126 1.1044 0.2642
C -1.8836 0.9195 -0.7252
H 1.9566 3.6727 1.3928
H -3.7184 -3.0647 -0.2613
H -2.8156 0.2715 1.0989
H 2.3459 2.4236 -0.5965
H 3.4729 3.4409 4.1995
H 1.0923 -0.7574 1.4725
H -5.0591 -0.0750 0.3779
C 2.3443 2.1360 2.8849
H -2.8430 -2.9598 -3.0793
H 4.5967 3.1193 0.6016
C -0.0804 -2.6916 -3.4608
H -2.7363 -4.3291 -1.9860
C -1.0671 -1.3092 -1.7315
H -1.3784 1.8479 -0.4588
H 0.0485 0.3686 2.3109
H 3.7439 1.7298 4.5261
H 0.7372 -2.2577 -1.6599
H -2.2007 1.0510 -1.7642
C 4.0871 3.2836 1.5517
C -4.3487 0.1356 -0.4258
C 2.1473 0.6313 2.7295
H -1.2357 -3.0306 -0.4964
H 0.2495 1.9923 0.6955
H -4.8400 0.8514 -1.0896
C -3.1116 0.7973 0.1880
H -0.9161 -0.6960 0.3236
H -3.4080 1.7961 0.5144
C 3.5826 2.4598 3.7318
C -2.1861 -3.4634 -2.3616
H -0.3223 -4.5320 -2.3864
H -0.6077 -2.1263 -4.2346
C -3.1750 -2.1390 -0.4622
H 1.4417 2.5524 3.3386
H 4.1309 4.3533 1.7640
H -1.6203 -0.8472 -2.5559
C -0.8284 -0.2148 -0.6567

Structure: C1CC[C@H]2CCCN[C@@H]2[C@@H](C[C@H]2CC[C@H]3CCC[C@H]3C2)CC1

25
C6H9F4N5S
N -2.7526 -0.2428 -0.2866
H -1.3615 0.5818 -1.4945
F 0.8386 0.2073 1.7497
C 1.6881 -2.9179 -0.4800
H -1.1590 0.2796 1.7672
N 2.3029 0.5097 -2.2391
H -0.5967 3.7910 1.2657
F 1.6366 -2.8900 0.8501
H -0.5621 -1.5125 0.3427
N 1.1998 0.6091 -1.5754
S 2.9883 -0.9978 -2.0686
C 1.7498 -1.5411 -1.0590
H -3.4889 -0.5459 -0.9069
H -2.9451 0.7142 -0.0095
H 0.4846 2.8034 2.2660
N -1.5284 -0.3026 -1.0253
H 0.2370 2.0165 -0.0931
C 0.8477 -0.5212 -0.8956
C -0.4434 2.8026 1.6913
C -0.4257 -0.5292 -0.1034
C -0.3634 0.4817 1.0521
F 2.7641 -3.6287 -0.8319
H -1.2681 2.5949 2.3720
F 0.6103 -3.5769 -0.9081
N -0.4527 1.8148 0.6200

Structure: CN[C@H](F)[C@@H](NN)c1nnsc1C(F)(F)F

38
C11H20ClN3O2Si
H -0.0985 -1.6174 2.3692
C -0.5024 0.2892 1.4581
H -1.5548 0.0268 1.3493
C 0.0845 -0.5534 2.5806
H -3.1179 0.5689 -0.7366
H -0.0158 3.4306 -0.1859
H 1.7382 -0.5313 3.7583
N -2.6434 -2.8624 -0.7597
H 0.4976 0.3006 -3.0790
C -0.0175 3.0004 -1.1890
C 1.6290 0.7162 0.1260
N 1.5011 -0.2956 2.8073
H 1.8803 -1.9768 1.5902
C 2.3564 -1.0361 1.8963
H -2.7031 2.0203 0.1850
C -2.5878 1.5173 -0.7764
Si -0.7886 1.2941 -1.2028
O 0.3339 -1.1843 -0.3670
H 2.9353 -0.9783 -0.1591
H 1.6559 1.6021 0.7583
N -1.9832 -1.6696 -0.4039
H -1.8234 -4.7168 -1.3869
C 2.6874 -0.2665 0.6233
H -0.4589 1.3416 1.7529
H -0.4599 -0.3115 3.4934
H -0.9262 1.1639 -3.6578
O -0.4634 -3.1861 -0.9576
Cl 4.2000 0.6917 0.8540
H -3.0536 2.1523 -1.5332
H -1.1019 -0.4401 -2.9509
C -0.7252 -1.9262 -0.5448
H 1.9468 1.0265 -0.8711
C 0.1789 0.2174 0.0918
H -0.6183 3.6571 -1.8213
C -1.7208 -3.6973 -1.0662
H 3.2901 -1.2879 2.3949
C -0.5554 0.5002 -2.8750
H 1.0043 3.0202 -1.5652

Structure: C[Si](C)(C)[C@]1(Oc2nnco2)CCNC[C@H](Cl)C1

39
C16H20O3
C -2.7345 0.4710 -0.5327
C 1.7420 0.9040 0.8345
C 2.6723 -0.5729 -0.9865
H -0.6798 0.7740 2.2573
H -3.5737 -2.5807 0.2593
C 2.7845 0.0083 0.2779
C -3.0098 -0.8250 1.4405
H 3.6022 -1.8552 -2.4478
H 5.7914 -1.2835 1.1807
H -4.3288 -0.5802 -1.6128
H 1.7986 -0.3722 -1.5876
H 3.9865 0.2026 2.0306
H -1.8483 3.0860 -0.5133
C 4.7940 -1.6527 -0.6867
H -1.1894 -0.7149 0.3169
H -2.0280 1.8086 1.8009
H -3.4816 1.1911 -0.1695
H -2.7727 -1.3974 -1.5862
H -2.3805 1.5588 -2.3742
C 3.6717 -1.4005 -1.4707
C -3.4588 -0.7900 -0.9918
H -4.8931 -1.4639 0.5253
C -1.8228 1.1798 -1.5160
H -2.5824 -1.5293 2.1530
C 4.9159 -1.0801 0.5769
O 1.8173 1.4430 1.9134
C -1.9580 -0.0231 0.6837
C 3.9118 -0.2518 1.0533
H -1.0847 0.4697 -1.8985
H 0.0635 2.7510 0.9595
C -1.2736 1.1181 1.4106
C -1.1106 2.3354 -0.8091
C -0.3790 1.8966 0.4500
H 6.4619 -2.5654 -0.5778
H -3.6472 -0.1380 2.0021
O 0.7041 1.0480 -0.0033
O 5.7456 -2.4712 -1.2095
H -0.4014 2.8255 -1.4766
C -3.8248 -1.5233 0.3239

Structure: O=C(O[C@H]1CC[C@H]2CCC[C@@H]2C1)c1ccc(O)cc1

39
C16H20O3
C -2.3298 -0.0493 -1.6552
H 0.7724 2.5923 3.6907
H -2.9469 0.6304 -2.2448
C 0.2145 -1.3831 -1.0189
C -3.1550 -3.0556 -1.6831
H -2.9727 -0.4403 -0.8606
H 2.7832 3.7185 4.6253
H 5.0075 4.0916 4.3186
C 0.5820 1.1204 1.5125
H -3.4097 -4.0734 -1.9729
H 5.1241 2.2157 1.3773
C 1.8131 1.7749 2.0167
H 3.1072 1.0935 0.4490
H -3.9685 -2.6951 -1.0550
H -1.3813 -3.9768 -0.7509
C 1.7279 2.5163 3.1925
C -0.8824 -2.1200 -1.7817
C -1.8450 -1.1959 -2.5406
C 4.0702 3.0272 3.0487
H -0.4036 -2.7713 -2.5182
H -0.5241 1.1288 -1.8039
C 4.1671 2.2894 1.8723
H -1.5244 1.5264 -0.4020
H 0.7674 -2.0739 -0.3792
C -1.8126 -2.9908 -0.9183
H -3.8953 -1.6258 -3.1888
H -0.9453 -0.6179 0.6433
H -2.6756 -2.7470 -3.7798
O 5.2057 3.6180 3.5078
H -1.3593 -0.7727 -3.4239
H 0.9294 -0.9567 -1.7274
C -2.9780 -2.1493 -2.9183
O 0.8019 0.4321 0.3809
C 2.8506 3.1427 3.7110
C -0.3402 -0.2470 -0.1837
C 3.0406 1.6669 1.3608
H -1.9564 -2.5413 0.0644
C -1.1654 0.7075 -1.0243
O -0.4935 1.1906 2.0597

Structure: O=C(O[C@H]1CC[C@@H]2CCC[C@@H]2C1)c1ccc(O)cc1